Conformers, computed (isolated molecules, atoms numbered as in the SMILES, hydrogens last, ±0.1 kcal/mol):

OCC[C@H]1C[N@@]1[C@@H]1CO1

conformer: shape, ΔE (kcal/mol)
1: H10-O1-C2-C3 -65°; O1-C2-C3-C4 83°; C2-C3-C4-C5 -155°; C5-N6-C7-C8 -125°; hydrogen bond O1-H···O9 2.02 Å, 0.00
2: H10-O1-C2-C3 86°; O1-C2-C3-C4 -54°; C2-C3-C4-C5 -143°; C5-N6-C7-C8 -127°, 0.66
3: H10-O1-C2-C3 -173°; O1-C2-C3-C4 -175°; C2-C3-C4-C5 -149°; C5-N6-C7-C8 -130°, 0.85
4: H10-O1-C2-C3 59°; O1-C2-C3-C4 -66°; C2-C3-C4-C5 96°; C5-N6-C7-C8 -141°, 1.29
5: H10-O1-C2-C3 -180°; O1-C2-C3-C4 -65°; C2-C3-C4-C5 96°; C5-N6-C7-C8 -141°, 1.51

O=C(CCCO)Nc1cccnn1

1: O1-C2-C3-C4 -91°; C2-C3-C4-C5 -57°; C3-C4-C5-O6 -50°; C4-C5-O6-H20 -178°; O1-C2-N7-C8 8°; hydrogen bond N7-H···O6 2.17 Å, 0.00
2: O1-C2-C3-C4 83°; C2-C3-C4-C5 -48°; C3-C4-C5-O6 -50°; C4-C5-O6-H20 78°; O1-C2-N7-C8 -3°; hydrogen bond O6-H···O1 2.09 Å, 0.45
3: O1-C2-C3-C4 -8°; C2-C3-C4-C5 -81°; C3-C4-C5-O6 50°; C4-C5-O6-H20 38°; O1-C2-N7-C8 1°; hydrogen bond O6-H···O1 2.08 Å, 0.87
4: O1-C2-C3-C4 -123°; C2-C3-C4-C5 -106°; C3-C4-C5-O6 61°; C4-C5-O6-H20 -179°; O1-C2-N7-C8 0°; hydrogen bond N7-H···O6 1.90 Å, 1.48
5: O1-C2-C3-C4 -9°; C2-C3-C4-C5 177°; C3-C4-C5-O6 60°; C4-C5-O6-H20 178°; O1-C2-N7-C8 -2°, 2.09